Distorted molecules: calculated forces (eV/Å, ±0.009) and positions (Å); atoms in the order of the SMILES, hydrogens last

O=C(CCO)C(=O)c1ccccc1:

Energy above the relaxed shape: 1.36 eV

atom Fx Fy Fz x y z
O1 -5.61 -3.66 -5.24 1.27 1.69 -0.01
C2 4.65 2.98 4.33 0.31 1.05 -0.91
C3 0.53 0.16 0.53 -0.54 1.80 -1.89
C4 0.01 0.17 0.09 -0.21 3.28 -1.93
O5 -0.08 -0.01 -0.17 -0.47 3.92 -0.70
C6 0.49 0.29 0.39 0.20 -0.48 -0.95
O7 -0.06 0.21 0.04 0.16 -0.99 -2.05
C8 -0.06 0.07 -0.05 0.18 -1.26 0.31
C9 -0.01 0.06 0.04 0.08 -0.66 1.56
C10 0.01 -0.03 0.00 0.02 -1.45 2.71
C11 0.01 0.02 -0.02 0.07 -2.83 2.60
C12 0.00 0.03 0.02 0.17 -3.44 1.35
C13 -0.02 -0.02 -0.02 0.22 -2.66 0.20
H14 0.06 -0.08 0.02 -0.42 1.33 -2.87
H15 0.00 -0.03 0.06 -1.58 1.65 -1.60
H16 -0.04 0.00 -0.02 -0.83 3.78 -2.67
H17 -0.01 -0.03 0.00 0.84 3.42 -2.22
H18 0.11 -0.09 0.05 0.18 3.59 -0.08
H19 0.01 -0.01 -0.03 0.06 0.42 1.65
H20 0.00 0.00 -0.02 -0.06 -0.98 3.68
H21 0.00 0.00 0.00 0.03 -3.44 3.49
H22 0.01 -0.02 -0.01 0.21 -4.51 1.27
H23 0.00 -0.01 0.00 0.29 -3.10 -0.78

Bond to hydrogen, length, relaxed length, force on H away from its neighbour:
C3–H14 1.09 1.09 0.02
C3–H15 1.09 1.09 0.02
C4–H16 1.09 1.09 0.04
C4–H17 1.10 1.10 -0.01
O5–H18 0.96 0.96 0.14
C9–H19 1.08 1.08 -0.01
C10–H20 1.08 1.08 -0.02
C11–H21 1.08 1.08 0.00
C12–H22 1.07 1.07 0.02
C13–H23 1.08 1.08 0.00

CC(C)/C(O)=C\C(=O)Cc1ccc(C#N)cc1:

Energy above the relaxed shape: 0.63 eV

atom Fx Fy Fz x y z
C1 -0.08 0.48 -0.14 -2.65 2.66 -2.51
C2 -0.99 2.08 -0.28 -1.74 2.21 -1.37
C3 -0.04 0.29 0.13 -2.20 2.79 -0.03
C4 6.97 -5.20 0.89 -1.80 0.80 -1.28
O5 -2.94 -0.05 -0.21 -2.92 0.17 -1.31
C6 -2.64 2.54 -0.37 -0.59 -0.05 -1.14
C7 -0.64 -0.23 -0.06 0.80 0.41 -1.06
O8 0.13 0.31 0.02 1.15 1.58 -0.96
C9 0.00 -0.07 0.01 1.84 -0.69 -1.06
C10 0.02 0.01 -0.03 1.90 -1.34 0.30
C11 0.00 -0.03 0.03 2.30 -0.60 1.41
C12 0.00 -0.02 -0.01 2.35 -1.17 2.67
C13 0.00 -0.01 0.03 1.98 -2.50 2.84
C14 0.00 0.00 0.00 2.03 -3.10 4.14
N15 -0.01 0.01 -0.02 2.07 -3.59 5.19
C16 0.00 0.01 0.01 1.57 -3.26 1.74
C17 0.00 0.02 0.00 1.53 -2.68 0.48
H18 0.01 -0.01 0.02 -2.32 2.24 -3.46
H19 -0.02 0.00 0.01 -3.68 2.36 -2.33
H20 -0.04 -0.01 -0.04 -2.61 3.75 -2.59
H21 0.04 -0.34 0.04 -0.72 2.55 -1.55
H22 -0.03 0.00 0.00 -3.20 2.43 0.22
H23 0.01 -0.03 -0.03 -1.52 2.52 0.77
H24 0.00 -0.01 0.01 -2.24 3.88 -0.09
H25 0.39 0.18 0.01 -2.85 -0.78 -1.20
H26 -0.17 0.04 -0.04 -0.73 -1.13 -1.09
H27 0.00 0.01 -0.01 2.80 -0.23 -1.29
H28 0.01 0.01 0.02 1.61 -1.44 -1.82
H29 0.00 0.02 -0.01 2.58 0.44 1.28
H30 0.00 0.01 0.00 2.67 -0.59 3.53
H31 0.00 0.00 0.00 1.28 -4.29 1.88
H32 0.00 0.00 -0.01 1.22 -3.26 -0.37

Bond to hydrogen, length, relaxed length, force on H away from its neighbour:
C1–H18 1.09 1.09 -0.01
C1–H19 1.09 1.09 0.02
C1–H20 1.09 1.09 -0.01
C2–H21 1.09 1.09 -0.08
C3–H22 1.09 1.09 0.03
C3–H23 1.08 1.08 -0.01
C3–H24 1.09 1.09 -0.01
O5–H25 0.96 0.96 -0.15
C6–H26 1.09 1.09 -0.02
C9–H27 1.09 1.09 0.01
C9–H28 1.09 1.09 -0.02
C11–H29 1.08 1.08 0.02
C12–H30 1.09 1.09 0.01
C16–H31 1.08 1.08 0.00
C17–H32 1.07 1.07 0.01

CS/C=C/[C@H](O)[SiH3]:

Energy above the relaxed shape: 0.71 eV

atom Fx Fy Fz x y z
C1 -3.52 1.98 1.56 -2.41 -1.16 1.93
S2 1.81 1.03 0.00 -0.76 -0.98 2.37
C3 2.31 -0.77 -0.50 -0.33 0.04 0.99
C4 -0.39 -1.53 2.62 0.89 -0.04 0.39
C5 1.50 3.37 -1.00 1.38 0.81 -0.66
O6 -0.32 -0.65 0.19 0.63 2.06 -0.87
Si7 -1.76 0.90 -1.51 1.49 -0.08 -2.31
H8 1.22 -1.42 0.33 -3.00 -0.17 1.80
H9 0.37 0.10 -0.35 -2.95 -1.71 2.72
H10 -0.31 -1.30 -1.98 -2.49 -1.67 1.04
H11 -1.02 0.53 0.08 -1.00 0.74 0.58
H12 -0.70 0.47 -0.46 1.63 -0.76 0.80
H13 -0.90 -1.09 0.21 2.43 1.21 -0.48
H14 0.24 -0.56 -0.43 0.53 2.52 -0.02
H15 -0.03 -0.50 0.80 2.01 0.81 -3.44
H16 0.71 -0.75 0.10 2.23 -1.28 -2.13
H17 0.81 0.19 0.33 0.07 -0.47 -2.74

Bond to hydrogen, length, relaxed length, force on H away from its neighbour:
C1–H8 1.16 1.09 -1.87
C1–H9 1.10 1.09 -0.48
C1–H10 1.03 1.08 2.38
C3–H11 1.05 1.08 0.97
C4–H12 1.11 1.08 -0.94
C5–H13 1.14 1.10 -1.18
O6–H14 0.97 0.96 -0.67
Si7–H15 1.53 1.48 -0.89
Si7–H16 1.42 1.47 1.02
Si7–H17 1.53 1.47 -0.89

CN(C)CC(=O)NCCc1ccccc1:

Energy above the relaxed shape: 2.68 eV

atom Fx Fy Fz x y z
C1 0.00 0.01 -0.03 0.78 -1.90 -0.11
N2 0.00 0.10 0.04 -0.41 -2.26 0.65
C3 -0.06 -0.03 -0.05 -0.49 -3.71 0.79
C4 -0.34 0.07 -0.51 -0.41 -1.61 1.94
C5 2.05 0.85 4.03 -0.83 -0.15 1.89
O6 1.76 0.16 3.02 -0.56 0.63 2.80
N7 -2.33 -10.98 -10.06 -1.52 0.40 1.02
C8 -1.02 5.41 0.78 -2.00 1.54 0.57
C9 -0.15 0.72 -0.24 -0.86 2.54 0.38
C10 -0.07 -0.05 0.00 0.15 2.09 -0.63
C11 0.03 -0.01 0.01 1.47 1.86 -0.25
C12 0.02 -0.01 0.02 2.41 1.41 -1.18
C13 -0.02 0.01 0.03 2.04 1.17 -2.49
C14 -0.03 0.01 -0.02 0.72 1.39 -2.88
C15 0.05 -0.02 0.02 -0.21 1.85 -1.96
H16 0.00 0.02 0.00 0.83 -0.82 -0.23
H17 0.00 0.01 0.01 0.73 -2.35 -1.10
H18 -0.01 0.01 0.00 1.69 -2.24 0.38
H19 0.00 0.02 0.00 0.37 -4.11 1.34
H20 0.00 0.00 0.02 -0.51 -4.17 -0.19
H21 0.00 0.00 0.00 -1.40 -3.98 1.32
H22 0.00 0.04 -0.02 -1.13 -2.11 2.59
H23 -0.07 0.15 -0.04 0.57 -1.65 2.44
H24 0.44 3.04 3.13 -1.64 -0.53 0.11
H25 -0.45 1.06 -0.19 -2.62 1.87 1.41
H26 0.19 -0.60 0.11 -2.64 1.51 -0.32
H27 0.08 0.06 -0.04 -1.30 3.50 0.07
H28 -0.03 -0.04 0.03 -0.37 2.70 1.34
H29 -0.01 0.00 -0.01 1.76 2.02 0.78
H30 0.00 0.00 0.00 3.43 1.23 -0.86
H31 0.02 -0.01 -0.02 2.77 0.81 -3.21
H32 0.01 0.00 0.00 0.43 1.22 -3.91
H33 -0.03 0.01 -0.02 -1.23 2.04 -2.28

Bond to hydrogen, length, relaxed length, force on H away from its neighbour:
C1–H16 1.09 1.09 0.02
C1–H17 1.09 1.09 -0.01
C1–H18 1.09 1.09 -0.01
C3–H19 1.10 1.10 -0.01
C3–H20 1.08 1.08 -0.02
C3–H21 1.09 1.09 0.00
C4–H22 1.09 1.09 -0.03
C4–H23 1.10 1.10 -0.09
N7–H24 1.31 1.01 -4.38
C8–H25 1.09 1.09 0.43
C8–H26 1.10 1.10 -0.18
C9–H27 1.10 1.10 0.03
C9–H28 1.09 1.09 0.01
C11–H29 1.08 1.08 -0.01
C12–H30 1.08 1.08 0.00
C13–H31 1.09 1.09 0.03
C14–H32 1.08 1.08 0.00
C15–H33 1.09 1.09 0.04

S[C@H]1C=C(CCl)C1:

Energy above the relaxed shape: 9.24 eV

atom Fx Fy Fz x y z
S1 -1.28 0.41 -1.66 -2.59 0.81 0.65
C2 1.81 1.98 0.47 -1.36 0.32 -0.58
C3 -1.34 -0.97 2.52 0.03 1.15 -0.64
C4 -14.62 11.97 -3.59 0.71 0.01 -0.09
C5 27.59 -2.65 2.35 1.80 -0.35 -0.04
Cl6 -0.33 0.37 -1.47 2.22 -1.08 1.80
C7 -16.88 -11.03 -1.13 -0.32 -0.74 -0.02
H8 1.12 -0.06 1.11 -1.85 0.82 1.69
H9 1.06 -0.50 1.71 -1.91 0.28 -1.60
H10 0.59 -0.34 -0.99 0.13 2.22 -0.40
H11 -2.16 -2.89 0.22 2.64 0.73 -0.06
H12 -1.63 0.04 0.76 2.45 -0.99 -0.70
H13 3.05 2.65 -2.17 -1.03 -1.49 0.93
H14 3.02 1.04 1.88 -0.90 -1.62 -0.96

Bond to hydrogen, length, relaxed length, force on H away from its neighbour:
S1–H8 1.28 1.33 1.55
C2–H9 1.16 1.09 -1.99
C3–H10 1.10 1.08 -0.49
C5–H11 1.37 1.09 -3.61
C5–H12 1.13 1.09 -1.41
C7–H13 1.40 1.08 -4.43
C7–H14 1.41 1.09 -3.14

OC/C=C\c1cccc(OC(F)(F)F)c1:

Energy above the relaxed shape: 5.28 eV

atom Fx Fy Fz x y z
O1 9.35 -0.54 -1.88 -0.98 -3.49 -1.52
C2 -2.70 -2.97 1.76 -0.11 -2.47 -0.81
C3 1.41 9.20 2.79 -0.73 -2.56 0.59
C4 4.03 -2.21 -12.56 -0.89 -1.25 1.60
C5 -2.92 -3.74 4.64 -0.70 0.17 0.95
C6 3.17 -0.43 -2.31 -1.66 1.10 1.48
C7 4.44 -2.20 -2.75 -1.40 2.37 1.15
C8 -6.25 8.03 2.46 -0.21 2.69 0.33
C9 8.03 -2.96 -3.59 0.48 1.76 -0.14
O10 -0.11 0.52 -0.21 1.77 2.14 -0.73
C11 -0.72 0.58 2.02 2.47 1.32 -1.57
F12 -0.76 -1.21 0.72 3.31 2.08 -2.29
F13 -0.04 1.16 -0.84 3.17 0.37 -0.86
F14 0.00 -0.54 -1.50 1.63 0.65 -2.30
C15 -0.45 -3.60 0.42 0.39 0.47 0.22
H16 -7.07 1.63 1.87 -1.81 -3.35 -1.34
H17 0.51 0.75 -0.64 -0.34 -1.51 -1.18
H18 -1.42 0.26 -0.62 0.98 -2.79 -0.78
H19 -0.67 -3.41 1.15 -1.01 -3.37 1.10
H20 -2.84 -1.00 5.78 -1.29 -1.51 2.43
H21 -1.67 -0.56 1.18 -2.41 0.78 2.11
H22 -3.22 4.53 1.75 -1.99 3.07 1.46
H23 -0.24 -2.41 0.71 -0.02 3.81 0.04
H24 0.14 1.12 -0.38 1.06 -0.39 0.09

Bond to hydrogen, length, relaxed length, force on H away from its neighbour:
O1–H16 0.86 0.96 7.47
C2–H17 1.05 1.09 0.80
C2–H18 1.14 1.09 -1.45
C3–H19 1.00 1.09 3.55
C4–H20 0.96 1.09 6.47
C6–H21 1.03 1.08 2.11
C7–H22 0.97 1.08 5.81
C8–H23 1.17 1.08 -2.52
C15–H24 1.10 1.07 -0.75